Conformers, calculated (gas phase, atoms numbered as in the SMILES, hydrogens last, from a machine-learned potential, ±0.1 kcal/mol)

CS/C=C\C(=O)OCOc1ccccc1

conformer: shape, relative energy (kcal/mol)
1: C1-S2-C3-C4 179°; C3-C4-C5-O6 2°; C4-C5-O7-C8 -177°; C5-O7-C8-O9 85°; O7-C8-O9-C10 75°, 0.00
2: C1-S2-C3-C4 178°; C3-C4-C5-O6 -173°; C4-C5-O7-C8 -174°; C5-O7-C8-O9 156°; O7-C8-O9-C10 -73°, 1.93
3: C1-S2-C3-C4 -180°; C3-C4-C5-O6 0°; C4-C5-O7-C8 177°; C5-O7-C8-O9 -84°; O7-C8-O9-C10 -180°, 2.11
4: C1-S2-C3-C4 179°; C3-C4-C5-O6 1°; C4-C5-O7-C8 179°; C5-O7-C8-O9 -180°; O7-C8-O9-C10 178°, 2.92

CC(=O)OCS(=O)(=O)NCC(C)(C)C

1: C1-C2-O4-C5 -176°; C2-O4-C5-S6 73°; O4-C5-S6-O7 19°; C5-S6-N9-C10 -64°; S6-N9-C10-C11 -148°; hydrogen bond N9-H···O3 2.27 Å, 0.00
2: C1-C2-O4-C5 171°; C2-O4-C5-S6 -103°; O4-C5-S6-O7 52°; C5-S6-N9-C10 -66°; S6-N9-C10-C11 -144°, 1.33
3: C1-C2-O4-C5 -170°; C2-O4-C5-S6 85°; O4-C5-S6-O7 -24°; C5-S6-N9-C10 87°; S6-N9-C10-C11 -148°, 1.59
4: C1-C2-O4-C5 170°; C2-O4-C5-S6 -86°; O4-C5-S6-O7 -105°; C5-S6-N9-C10 -66°; S6-N9-C10-C11 -123°, 2.10